# Torsional profiles of CON1C=CCC1, computed (gas phase, the rest relaxed at each angle, atoms numbered as in the SMILES, hydrogens last, machine-learned potential, ±0.004 eV)

| C1-O2-N3-C4 angle (degrees) | energy (eV) |
| --- | --- |
| 0 | 0.341 |
| 30 | 0.226 |
| 60 | 0.160 |
| 90 | 0.038 |
| 120 | 0.003 |
| 150 | 0.008 |
| 180 | 0.090 |
| 210 | 0.008 |
| 240 | 0.003 |
| 270 | 0.038 |
| 300 | 0.160 |
| 330 | 0.226 |